## Conformers, calculated (gas phase, atoms numbered as in the SMILES, hydrogens last, ±0.4 kJ/mol)

### CC(C)(C)c1cc(C2CC2)n[nH]1

conformer	shape	energy above the lowest (kJ/mol)
1	C1-C2-C5-C6 0°; C6-C7-C8-C9 -34°	0.00
2	C1-C2-C5-C6 149°; C6-C7-C8-C9 -34°	0.80

### CC(C)(C)c1cc(CN)n[nH]1

conformer	shape	energy above the lowest (kJ/mol)
1	C1-C2-C5-C6 -114°; C6-C7-C8-N9 48°; C7-C8-N9-H24 -179°	0.00
2	C1-C2-C5-C6 119°; C6-C7-C8-N9 -148°; C7-C8-N9-H24 60°	0.17
3	C1-C2-C5-C6 140°; C6-C7-C8-N9 -43°; C7-C8-N9-H24 178°	0.46

### CC(C)(C)c1cc(CO)n[nH]1

conformer	shape	energy above the lowest (kJ/mol)
1	C1-C2-C5-C6 -1°; C6-C7-C8-O9 -179°; C7-C8-O9-H24 -1°; hydrogen bond O9-H···N10 2.06 Å	0.00
2	C1-C2-C5-C6 120°; C6-C7-C8-O9 0°; C7-C8-O9-H24 -180°	8.62

### CC(C)c1cc(-c2ccccc2)[nH]n1

conformer	shape	energy above the lowest (kJ/mol)
1	C1-C2-C4-C5 63°; C5-C6-C7-C8 31°	0.00
2	C1-C2-C4-C5 -120°; C5-C6-C7-C8 -30°	1.38

### CC(C)c1cc(Br)n[nH]1

conformer	shape	energy above the lowest (kJ/mol)
1	C1-C2-C4-C5 -62°	0.00
2	C1-C2-C4-C5 118°	0.64

18
CC(C)c1cc(Br)n[nH]1 conformer 1, 0.00 kJ/mol
C -0.353 -1.316 -1.459
C 0.628 -0.582 -0.547
C 1.403 0.482 -1.324
C -0.080 0.026 0.622
C -1.063 0.993 0.701
C -1.297 1.131 2.081
Br -2.513 2.288 2.894
N -0.543 0.334 2.819
N 0.189 -0.328 1.899
H -0.894 -2.090 -0.918
H -1.083 -0.616 -1.867
H 0.175 -1.778 -2.292
H 1.343 -1.309 -0.151
H 2.109 1.004 -0.681
H 1.952 0.028 -2.148
H 0.716 1.219 -1.739
H -1.540 1.524 -0.101
H 0.853 -1.012 2.212

18
CC(C)c1cc(Br)n[nH]1 conformer 2, 0.64 kJ/mol
C -0.288 1.806 -0.831
C -0.301 0.865 0.373
C -1.731 0.586 0.834
C 0.438 -0.404 0.083
C 1.558 -0.958 0.665
C 1.762 -2.155 -0.047
Br 3.123 -3.399 0.232
N 0.863 -2.353 -0.993
N 0.065 -1.268 -0.891
H 0.729 2.012 -1.160
H -0.832 1.371 -1.670
H -0.770 2.750 -0.579
H 0.238 1.345 1.192
H -1.745 -0.078 1.696
H -2.311 0.117 0.038
H -2.230 1.516 1.103
H 2.141 -0.564 1.477
H -0.710 -1.187 -1.522

### CC(C)c1cc(C#N)n[nH]1

conformer	shape	energy above the lowest (kJ/mol)
1	C1-C2-C4-C5 -61°	0.00
2	C1-C2-C4-C5 117°	0.29

19
CC(C)c1cc(C#N)n[nH]1 conformer 1, 0.00 kJ/mol
C 1.429 0.844 -1.402
C 0.367 -0.233 -1.188
C 1.008 -1.613 -1.058
C -0.471 0.080 0.012
C -0.155 0.221 1.346
C -1.384 0.518 1.971
C -1.610 0.761 3.359
N -1.746 0.950 4.493
N -2.395 0.562 1.103
N -1.807 0.292 -0.068
H 2.116 0.870 -0.556
H 2.007 0.634 -2.301
H 0.979 1.831 -1.500
H -0.298 -0.240 -2.056
H 1.604 -1.839 -1.942
H 1.664 -1.644 -0.189
H 0.255 -2.391 -0.940
H 0.809 0.128 1.812
H -2.373 0.269 -0.897

19
CC(C)c1cc(C#N)n[nH]1 conformer 2, 0.29 kJ/mol
C -0.649 1.039 1.840
C -0.387 1.098 0.335
C 0.721 2.099 0.009
C -0.079 -0.258 -0.216
C -0.733 -1.036 -1.144
C 0.041 -2.213 -1.233
C -0.206 -3.351 -2.058
N -0.447 -4.250 -2.746
N 1.099 -2.180 -0.424
N 0.997 -0.987 0.175
H 0.247 0.727 2.379
H -0.933 2.022 2.213
H -1.445 0.335 2.074
H -1.302 1.423 -0.162
H 0.905 2.149 -1.063
H 1.656 1.821 0.500
H 0.447 3.092 0.360
H -1.633 -0.799 -1.681
H 1.700 -0.730 0.843